Bond strengths (computed, isolated molecules, 298.15 K, ±2 kJ/mol)

**O=C(O)CC(CF)=NO**

bond: radicals formed | bond dissociation enthalpy (kJ/mol)
N-O: [N]=C(CF)CC(=O)O + [OH] (hydroxyl radical) | 266.5
C-C: O=[C]O + [CH2]C(CF)=NO | 329.6
O-H: [O]N=C(CF)CC(=O)O + [H] (hydrogen atom) | 357.9
C-H: O=C(O)CC([CH]F)=NO + [H] (hydrogen atom) | 367.0
C-H: O=C(O)[CH]C(CF)=NO + [H] (hydrogen atom) | 370.3
C-C: [CH2]C(=O)O + ON=[C]CF | 395.6
C-F: [CH2]C(CC(=O)O)=NO + [F] (fluorine atom) | 411.6
C-C: O=C(O)C[C]=NO + [CH2]F | 414.9
C-O: O=[C]CC(CF)=NO + [OH] (hydroxyl radical) | 457.9
O-H: [O]C(=O)CC(CF)=NO + [H] (hydrogen atom) | 462.5

**CNc1cnncn1**

C-N: [CH3] (methyl radical) + [NH]c1cnncn1 | 349.5
C-H: [CH2]Nc1cnncn1 + [H] (hydrogen atom) | 387.6
N-H: C[N]c1cnncn1 + [H] (hydrogen atom) | 409.8
C-N: C[NH] + [c]1cnncn1 | 437.1
C-H: CNc1[c]nncn1 + [H] (hydrogen atom) | 442.8
C-H: CNc1cnn[c]n1 + [H] (hydrogen atom) | 456.0